## Calculated conformers (gas phase, atoms numbered as in the SMILES, hydrogens last, ±0.4 kJ/mol)

### COC(=O)/C(C)=C/[SiH3]

conformer  shape                             energy above the lowest (kJ/mol)
1          C1-O2-C3-O4 0°; O2-C3-C5-C6 180°  0.00
2          C1-O2-C3-O4 0°; O2-C3-C5-C6 0°    0.82

### CC(=O)CC(=O)F

conformer  shape                                 energy above the lowest (kJ/mol)
1          C1-C2-C4-C5 -65°; C2-C4-C5-O6 1°      0.00
2          C1-C2-C4-C5 -175°; C2-C4-C5-O6 -104°  1.33
3          C1-C2-C4-C5 37°; C2-C4-C5-O6 -109°    1.99

### COP(=O)(OC)O[C@@H]1CCC[C@@H](Br)C1

conformer  shape                                                                                                             energy above the lowest (kJ/mol)
1          C1-O2-P3-O4 41°; O2-P3-O5-C6 169°; O2-P3-O7-C8 -82°; P3-O7-C8-C9 -96°; O7 on C8 equatorial; Br13 on C12 axial     0.00
2          C1-O2-P3-O4 -47°; O2-P3-O5-C6 57°; O2-P3-O7-C8 98°; P3-O7-C8-C9 -75°; O7 on C8 axial; Br13 on C12 equatorial      1.67
3          C1-O2-P3-O4 -38°; O2-P3-O5-C6 74°; O2-P3-O7-C8 53°; P3-O7-C8-C9 -129°; O7 on C8 axial; Br13 on C12 equatorial     1.77
4          C1-O2-P3-O4 -41°; O2-P3-O5-C6 85°; O2-P3-O7-C8 -175°; P3-O7-C8-C9 -119°; O7 on C8 equatorial; Br13 on C12 axial   2.47
5          C1-O2-P3-O4 -178°; O2-P3-O5-C6 86°; O2-P3-O7-C8 -173°; P3-O7-C8-C9 -142°; O7 on C8 axial; Br13 on C12 equatorial  2.75

### C[C@@H]([C@@H]1CC[C@@H]2Cc3ocnc3[C@H]2CC1)[C@H]1CC[C@@H]2N[C@@H]2C1

conformer  shape                                 energy above the lowest (kJ/mol)
1          C1-C2-C3-C4 67°; C1-C2-C16-C17 63°    0.00
2          C1-C2-C3-C4 65°; C1-C2-C16-C17 65°    0.25
3          C1-C2-C3-C4 -38°; C1-C2-C16-C17 -47°  3.38
4          C1-C2-C3-C4 69°; C1-C2-C16-C17 -36°   5.91
5          C1-C2-C3-C4 63°; C1-C2-C16-C17 65°    12.09

### C[C@@H]([C@@H]1CC[C@H]2Cc3ocnc3[C@@H]2CC1)[C@H]1CC[C@H]2N[C@@H]2C1

conformer  shape                                  energy above the lowest (kJ/mol)
1          C1-C2-C3-C4 57°; C1-C2-C16-C17 50°     0.00
2          C1-C2-C3-C4 51°; C1-C2-C16-C17 49°     2.87
3          C1-C2-C3-C4 -65°; C1-C2-C16-C17 -59°   7.69
4          C1-C2-C3-C4 -172°; C1-C2-C16-C17 -52°  8.00

### C[C@@](O)(/C=N/O)C[C@H]1NCC[C@@]1(N)F

conformer  shape                                                                                                                                                       energy above the lowest (kJ/mol)
1          C1-C2-O3-H18 131°; C1-C2-C4-N5 -125°; C4-N5-O6-H20 -180°; C1-C2-C7-C8 47°; C2-C7-C8-N9 54°; hydrogen bond O3-H···N5 2.03 Å; hydrogen bond N9-H···O3 2.13 Å  0.00
2          C1-C2-O3-H18 58°; C1-C2-C4-N5 7°; C4-N5-O6-H20 -179°; C1-C2-C7-C8 174°; C2-C7-C8-N9 76°                                                                     1.18
3          C1-C2-O3-H18 -179°; C1-C2-C4-N5 107°; C4-N5-O6-H20 177°; C1-C2-C7-C8 -172°; C2-C7-C8-N9 -178°; hydrogen bond O3-H···N13 1.91 Å                              4.50
4          C1-C2-O3-H18 56°; C1-C2-C4-N5 -2°; C4-N5-O6-H20 -179°; C1-C2-C7-C8 158°; C2-C7-C8-N9 67°                                                                    9.67